# Conformers, calculated (isolated molecules, atoms numbered as in the SMILES, hydrogens last, ±0.004 eV)

## CC#C/C=C/[C@H]1C[C@@H]1c1ccc(F)cc1

| conformer | shape | energy above the lowest (eV) |
| --- | --- | --- |
| 1 | C4-C5-C6-C7 146°; C7-C8-C9-C10 -129° | 0.000 |
| 2 | C4-C5-C6-C7 15°; C7-C8-C9-C10 -152° | 0.054 |
| 3 | C4-C5-C6-C7 -92°; C7-C8-C9-C10 -133° | 0.057 |
| 4 | C4-C5-C6-C7 -26°; C7-C8-C9-C10 -133° | 0.071 |

## CC#C/C=C\[C@H]1C[C@@H]1c1ccc(F)cc1

| conformer | shape | energy above the lowest (eV) |
| --- | --- | --- |
| 1 | C4-C5-C6-C7 152°; C7-C8-C9-C10 -119° | 0.000 |
| 2 | C4-C5-C6-C7 -119°; C7-C8-C9-C10 59° | 0.055 |
| 3 | C4-C5-C6-C7 -35°; C7-C8-C9-C10 -29° | 0.056 |
| 4 | C4-C5-C6-C7 -36°; C7-C8-C9-C10 30° | 0.087 |
| 5 | C4-C5-C6-C7 -35°; C7-C8-C9-C10 -131° | 0.093 |

## CC#C/C=C/[C@H]1C[C@@H]1c1cccs1

| conformer | shape | energy above the lowest (eV) |
| --- | --- | --- |
| 1 | C4-C5-C6-C7 147°; C7-C8-C9-C10 26° | 0.000 |
| 2 | C4-C5-C6-C7 17°; C7-C8-C9-C10 27° | 0.050 |
| 3 | C4-C5-C6-C7 19°; C7-C8-C9-C10 -106° | 0.062 |
| 4 | C4-C5-C6-C7 -95°; C7-C8-C9-C10 27° | 0.064 |
| 5 | C4-C5-C6-C7 -94°; C7-C8-C9-C10 -109° | 0.068 |

## CC#C/C=C\[C@H]1C[C@H]1c1cccs1

| conformer | shape | energy above the lowest (eV) |
| --- | --- | --- |
| 1 | C4-C5-C6-C7 145°; C7-C8-C9-C10 -29° | 0.000 |
| 2 | C4-C5-C6-C7 145°; C7-C8-C9-C10 -26° | 0.000 |
| 3 | C4-C5-C6-C7 146°; C7-C8-C9-C10 -25° | 0.001 |
| 4 | C4-C5-C6-C7 148°; C7-C8-C9-C10 132° | 0.018 |
| 5 | C4-C5-C6-C7 149°; C7-C8-C9-C10 132° | 0.019 |